**Reaction energies, computed (isolated molecules, 298.15 K, ±0.6 kcal/mol)**

reaction,ΔH (kcal/mol)
C=CCC(=O)CC + methylamine (CN) ⇌ C=CCC(CC)=NC + water (O),0.0
C=CCC(=O)CC + hydrogen cyanide (C#N) ⇌ C=CCC(O)(C#N)CC,-12.9
O=C(C=C[N+](=O)[O-])Cc1cccs1 + methane (C) ⇌ 2-ethylthiophene (CCc1cccs1) + O=CC=C[N+](=O)[O-],9.0
O=C(C=C[N+](=O)[O-])Cc1cccs1 + methanol (CO) ⇌ COC(O)(C=C[N+](=O)[O-])Cc1cccs1,-11.4
C=CC=CC#CC + methane (C) ⇌ C#CC=CC=C + ethane (CC),7.2
C=CC=CC#CC + ethylene (C=C) ⇌ CC#CC1C=CCCC1,-35.5
C=CCCC(=NCC(C)C)OC + hydrogen chloride (Cl) ⇌ COC(CCC(C)Cl)=NCC(C)C,-18.8
C=CCCC(=NCC(C)C)OC + hydrogen ([H][H]) ⇌ C=CCCC(NCC(C)C)OC,-11.7